## Proton affinities (computed, gas phase, 298.15 K, from a machine-learned potential, ±0.5 kcal/mol)

### CC(C)(C)N1CC(F)CC1=O

ion formed                atom  proton affinity (kcal/mol)
CC(C)(C)N1CC(F)CC1=[OH+]  O     216.5

### CC(C)(C)N1CC(O)CC1=O

ion formed                 atom  proton affinity (kcal/mol)
CC(C)(C)N1CC(O)CC1=[OH+]   O     220.3
CC(C)(C)N1CC([OH2+])CC1=O  O     186.9

### CC(C)(C)N1CC([N+](=O)[O-])CC1=O

ion formed                           atom  proton affinity (kcal/mol)
CC(C)(C)N1CC([N+](=O)[O-])CC1=[OH+]  O     212.4

### CC(C)(C)N1CCCC1=O

ion formed             atom  proton affinity (kcal/mol)
CC(C)(C)N1CCCC1=[OH+]  O     220.7